Computed isomers (gas phase, 298.15 K)

C7H11N (±0.18 kcal/mol):

| isomer | ΔH relative to the lowest isomer listed (kcal/mol) |
| --- | --- |
| CC#C/C=C/N(C)C | 0.0 |
| CC#C/C=C\N(C)C | 1.7 |

C5H10N2OS (±0.19 kcal/mol):

| isomer | ΔH relative to the lowest isomer listed (kcal/mol) |
| --- | --- |
| CSCC(=O)/N=C/CN | 0.0 |
| CSCC(=O)/N=C\CN | 1.5 |

C8H13OP (±0.5 kcal/mol):

| isomer | ΔH relative to the lowest isomer listed (kcal/mol) |
| --- | --- |
| CP(C)[C@H]1CCC=C1C=O | 0.0 |
| CP(C)C1=CCC[C@H]1C=O | 2.6 |
| CC(=O)[C@H]1C=C(P(C)C)C1 | 19.6 |
| CC#CC/C(O)=C/P(C)C | 29.6 |
| C#CCC/C(O)=C/P(C)C | 32.9 |
| C#C[C@H]1OCC[C@@H]1P(C)C | 37.8 |
| C#CC[C@H](O)/C=C/P(C)C | 41.5 |
| CC#C/C=C/OCP(C)C | 45.0 |

C11H19N3O4 (±0.3 kcal/mol):

| isomer | ΔH relative to the lowest isomer listed (kcal/mol) |
| --- | --- |
| O=C(O)ON[C@]12CCNCCC[C@H]1C[C@H]2/C=N\O | 0.0 |
| O=C(O)ON[C@]12CCNCCC[C@H]1C[C@@H]2/C=N\O | 0.3 |
| O=C(O)ON[C@]12CCNCCC[C@H]1C[C@@H]2/C=N/O | 3.2 |
| O=C(O)ON[C@]12CCNCCC[C@H]1C[C@H]2/C=N/O | 5.8 |

C8H10F2O3 (±0.2 kcal/mol):

| isomer | ΔH relative to the lowest isomer listed (kcal/mol) |
| --- | --- |
| CC(=O)C/C=C\C(=O)OCC(F)F | 0.0 |
| CC(=O)C/C=C/C(=O)OCC(F)F | 0.1 |

C8H13N (±0.4 kcal/mol):

| isomer | ΔH relative to the lowest isomer listed (kcal/mol) |
| --- | --- |
| CC(C)(C)n1cccc1 | 0.0 |
| C#C[C@H]1CCC[C@H](C)N1 | 35.0 |
| C#CN1CCC(C)CC1 | 41.5 |
| C=C[C@H](CN)CC#CC | 48.5 |
| C#CC[C@H](CN)CC=C | 52.5 |
| C#CC[C@H](CN)C1CC1 | 57.9 |